**Conformers (computed, isolated molecules, atoms numbered as in the SMILES, hydrogens last, ±0.1 kcal/mol)**

C[C@@H](CC(C)(C)C)OO

| conformer | shape | energy above the lowest (kcal/mol) |
| --- | --- | --- |
| 1 | C1-C2-C3-C4 -153°; C2-C3-C4-C5 -53°; C1-C2-O8-O9 68°; C2-O8-O9-H25 115° | 0.00 |
| 2 | C1-C2-C3-C4 -177°; C2-C3-C4-C5 49°; C1-C2-O8-O9 -63°; C2-O8-O9-H25 -105° | 0.11 |
| 3 | C1-C2-C3-C4 -165°; C2-C3-C4-C5 -66°; C1-C2-O8-O9 71°; C2-O8-O9-H25 -117° | 0.23 |
| 4 | C1-C2-C3-C4 -103°; C2-C3-C4-C5 175°; C1-C2-O8-O9 63°; C2-O8-O9-H25 116° | 0.92 |
| 5 | C1-C2-C3-C4 -98°; C2-C3-C4-C5 175°; C1-C2-O8-O9 166°; C2-O8-O9-H25 124° | 1.02 |

C[C@@H](CC(C)(C)C)S(C)(=O)=O

| conformer | shape | energy above the lowest (kcal/mol) |
| --- | --- | --- |
| 1 | C1-C2-C3-C4 -104°; C2-C3-C4-C5 56°; C1-C2-S8-C9 -64° | 0.00 |
| 2 | C1-C2-C3-C4 -103°; C2-C3-C4-C5 -67°; C1-C2-S8-C9 59° | 0.05 |
| 3 | C1-C2-C3-C4 -103°; C2-C3-C4-C5 55°; C1-C2-S8-C9 170° | 0.27 |
| 4 | C1-C2-C3-C4 -68°; C2-C3-C4-C5 80°; C1-C2-S8-C9 -63° | 1.12 |
| 5 | C1-C2-C3-C4 -66°; C2-C3-C4-C5 81°; C1-C2-S8-C9 63° | 1.55 |

C[C@@H](CC(F)(F)F)C(C)(C)C

| conformer | shape | energy above the lowest (kcal/mol) |
| --- | --- | --- |
| 1 | C1-C2-C3-C4 -87°; C2-C3-C4-F5 58°; C1-C2-C8-C9 -72° | 0.00 |
| 2 | C1-C2-C3-C4 -167°; C2-C3-C4-F5 159°; C1-C2-C8-C9 159° | 3.35 |
| 3 | C1-C2-C3-C4 29°; C2-C3-C4-F5 52°; C1-C2-C8-C9 168° | 3.93 |

C[C@@H](CC(N)=O)C(N)=O

| conformer | shape | energy above the lowest (kcal/mol) |
| --- | --- | --- |
| 1 | C1-C2-C3-C4 -167°; C2-C3-C4-N5 -163°; C3-C4-N5-H16 -179°; C1-C2-C7-N8 147°; C2-C7-N8-H18 18°; hydrogen bond N8-H···O6 2.14 Å | 0.00 |
| 2 | C1-C2-C3-C4 -172°; C2-C3-C4-N5 -92°; C3-C4-N5-H16 170°; C1-C2-C7-N8 89°; C2-C7-N8-H18 -178°; hydrogen bond N5-H···O9 2.21 Å | 0.44 |
| 3 | C1-C2-C3-C4 43°; C2-C3-C4-N5 -115°; C3-C4-N5-H16 0°; C1-C2-C7-N8 -98°; C2-C7-N8-H18 13°; hydrogen bond N8-H···O6 1.86 Å | 1.55 |
| 4 | C1-C2-C3-C4 -67°; C2-C3-C4-N5 150°; C3-C4-N5-H16 2°; C1-C2-C7-N8 99°; C2-C7-N8-H18 -175° | 2.35 |

C[C@@H](CC(N)=O)P(=O)(O)O

| conformer | shape | energy above the lowest (kcal/mol) |
| --- | --- | --- |
| 1 | C1-C2-C3-C4 56°; C2-C3-C4-N5 -148°; C3-C4-N5-H17 -3°; C1-C2-P7-O8 -177°; C2-P7-O9-H19 118°; hydrogen bond O10-H···O6 1.72 Å | 0.00 |
| 2 | C1-C2-C3-C4 -164°; C2-C3-C4-N5 158°; C3-C4-N5-H17 4°; C1-C2-P7-O8 -72°; C2-P7-O9-H19 39°; hydrogen bond O9-H···O6 1.69 Å | 0.30 |
| 3 | C1-C2-C3-C4 -162°; C2-C3-C4-N5 148°; C3-C4-N5-H17 0°; C1-C2-P7-O8 40°; C2-P7-O9-H19 29°; hydrogen bond O9-H···O6 1.66 Å | 1.14 |
| 4 | C1-C2-C3-C4 174°; C2-C3-C4-N5 97°; C3-C4-N5-H17 -2°; C1-C2-P7-O8 31°; C2-P7-O9-H19 -161°; hydrogen bond O10-H···O6 1.75 Å | 2.89 |

C[C@@H](CC(N)=O)[N+](=O)[O-]

| conformer | shape | energy above the lowest (kcal/mol) |
| --- | --- | --- |
| 1 | C1-C2-C3-C4 -176°; C2-C3-C4-N5 -145°; C3-C4-N5-H16 22°; C1-C2-N7-O8 -110° | 0.00 |
| 2 | C1-C2-C3-C4 -174°; C2-C3-C4-N5 -101°; C3-C4-N5-H16 16°; C1-C2-N7-O8 -89° | 0.16 |
| 3 | C1-C2-C3-C4 -69°; C2-C3-C4-N5 160°; C3-C4-N5-H16 3°; C1-C2-N7-O8 -61° | 0.74 |
| 4 | C1-C2-C3-C4 35°; C2-C3-C4-N5 82°; C3-C4-N5-H16 -8°; C1-C2-N7-O8 64°; hydrogen bond N5-H···O9 2.12 Å | 0.78 |
| 5 | C1-C2-C3-C4 59°; C2-C3-C4-N5 88°; C3-C4-N5-H16 -5°; C1-C2-N7-O8 5° | 1.01 |